Calculated deprotonation enthalpies (isolated molecules, 298.15 K, from a machine-learned potential, ±0.6 kcal/mol)

C=C(C)CC(=O)OP(=O)(O)O:

ion formed: atom; deprotonation enthalpy (kcal/mol)
- C=C(C)CC(=O)OP(=O)([O-])O: O; 320.5

CC(=O)OCC(=O)Nc1cccc(N(C)C)c1:

- CC(=O)OCC(=O)[N-]c1cccc(N(C)C)c1: N; 344.1
- [CH2-]C(=O)OCC(=O)Nc1cccc(N(C)C)c1: C; 353.6
- CC(=O)O[CH-]C(=O)Nc1cccc(N(C)C)c1: C; 363.5

CC(=O)Oc1ccc(C#N)cn1:

- [CH2-]C(=O)Oc1ccc(C#N)cn1: C; 348.3

Oc1ccc2cccc(Cc3ccccc3)c2c1:

- [O-]c1ccc2cccc(Cc3ccccc3)c2c1: O; 342.5